Computed effects of one substituent (isolated molecules, 298.15 K, ±0.4 kcal/mol)

Addition of hydrogen chloride to the C=C bond with Cl:

substituent: molecule; product; reaction enthalpy (kcal/mol)
chloromethyl: ClCC1C=C1; ClCC1CC1Cl; -37.2
mercapto: SC1C=C1; SC1CC1Cl; -37.0
methoxymethyl: COCC1C=C1; COCC1CC1Cl; -38.8
2-hydroxyethyl: OCCC1C=C1; OCCC1CC1Cl; -39.1
methylsulfinyl: CS(=O)C1C=C1; CS(=O)C1CC1Cl; -38.2
trimethylsilyl: C[Si](C)(C)C1C=C1; C[Si](C)(C)C1CC1Cl; -41.8
4-chlorophenyl: Clc1ccc(C2C=C2)cc1; Clc1ccc(C2CC2Cl)cc1; -38.9
4-fluorophenyl: Fc1ccc(C2C=C2)cc1; Fc1ccc(C2CC2Cl)cc1; -39.0
ethyl: CCC1C=C1; CCC1CC1Cl; -39.0
methylsulfonyl: CS(=O)(=O)C1C=C1; CS(=O)(=O)C1CC1Cl; -36.7
silyl: [SiH3]C1C=C1; [SiH3]C1CC1Cl; -41.0
acetoxy: CC(=O)OC1C=C1; CC(=O)OC1CC1Cl; -31.9
hydroxy: OC1C=C1; OC1CC1Cl; -33.3
2-oxopropyl: CC(=O)CC1C=C1; CC(=O)CC1CC1Cl; -38.8
dimethylphosphino: CP(C)C1C=C1; CP(C)C1CC1Cl; -40.0
methylthio: CSC1C=C1; CSC1CC1Cl; -38.1
carboxymethyl: O=C(O)CC1C=C1; O=C(O)CC1CC1Cl; -38.1
2-furyl: C1=CC1c1ccco1; ClC1CC1c1ccco1; -37.9
methoxycarbonyl: COC(=O)C1C=C1; COC(=O)C1CC1Cl; -38.4
4-nitrophenyl: O=[N+]([O-])c1ccc(C2C=C2)cc1; O=[N+]([O-])c1ccc(C2CC2Cl)cc1; -39.2

Bond dissociation enthalpy:

substituent: molecule; product; bond dissociation enthalpy (kcal/mol)
H: O=NCCS; [CH2]N=O + [CH2]S; 53.3
4-methylphenyl: Cc1ccc(C(CS)N=O)cc1; Cc1ccc([CH]N=O)cc1 + [CH2]S; 50.5
propynyl: CC#CC(CS)N=O; CC#C[CH]N=O + [CH2]S; 50.6
methoxy: COC(CS)N=O; CO[CH]N=O + [CH2]S; 54.4
acetamido: CC(=O)NC(CS)N=O; CC(=O)N[CH]N=O + [CH2]S; 53.8
2-furyl: O=NC(CS)c1ccco1; O=N[CH]c1ccco1 + [CH2]S; 51.5

Deprotonation enthalpy:

substituent: molecule; product; deprotonation enthalpy (kcal/mol)
2-oxopropyl: CC(=O)CC(O)(O)CNC(C)=O; CC(=O)CC([O-])(O)CNC(C)=O; 346.4
2-furyl: CC(=O)NCC(O)(O)c1ccco1; CC(=O)NCC([O-])(O)c1ccco1; 349.4
cyano: CC(=O)NCC(O)(O)C#N; CC(=O)NCC([O-])(O)C#N; 336.3
methoxy: COC(O)(O)CNC(C)=O; COC([O-])(O)CNC(C)=O; 349.9
H: CC(=O)NCC(O)O; CC(=O)NCC([O-])O; 353.0
4-chlorophenyl: CC(=O)NCC(O)(O)c1ccc(Cl)cc1; CC(=O)NCC([O-])(O)c1ccc(Cl)cc1; 344.0
hydroxymethyl: CC(=O)NCC(O)(O)CO; CC(=O)NCC([O-])(O)CO; 345.3